## Reaction enthalpies from bond strengths, calculated (isolated molecules, 298.15 K, bond dissociation enthalpies in kJ/mol, from a machine-learned potential, ±2 kJ/mol)

OCc1ccc(O)s1 + BrBr -> Oc1ccc(Br)s1 + OCBr
Broken: C-C in OCc1ccc(O)s1 438.4, Br-Br in BrBr 192.5
Formed: C-Br in Oc1ccc(Br)s1 350.3, C-Br in OCBr 287.5
ΔH = 630.9 - 637.8 = -6.9 kJ/mol

CC(N)C(=O)OCN + Br -> NBr + COC(=O)C(C)N
Broken: N-C in CC(N)C(=O)OCN 380.7, Br-H in Br 364.7
Formed: N-Br in NBr 217.8, C-H in COC(=O)C(C)N 416.0
ΔH = 745.4 - 633.8 = 111.6 kJ/mol